**Computed geometry of C=C/C=C/O[C@@H](C=C)OC(F)(F)F, C8H9F3O2 (gas phase, Å, at the energy minimum)**

22
C=C/C=C/O[C@@H](C=C)OC(F)(F)F C8H9F3O2
C 0.093 -3.182 3.073
C 0.112 -0.752 0.325
H 1.193 1.052 -2.114
F 2.136 2.207 0.252
H -0.583 -3.575 3.817
H 1.104 -3.565 3.062
C 1.111 2.784 -0.367
H -2.820 0.723 -2.733
C 0.403 0.795 -1.410
C -0.305 -2.252 2.196
H -1.326 -1.888 2.235
F 0.651 3.760 0.393
F 1.589 3.320 -1.495
C -1.969 1.087 -2.176
C -0.843 0.382 -2.132
O 0.094 1.934 -0.607
O 0.943 -0.237 -0.636
C 0.552 -1.682 1.176
H 1.579 -2.018 1.107
H -2.063 2.032 -1.663
H -0.754 -0.565 -2.648
H -0.897 -0.361 0.347

Rotational constants (GHz): 1.154, 0.425, 0.354